Computed enthalpies of isomers of C8H12F3O2P (gas phase, 298.15 K, ±0.2 kcal/mol):

isomer                           relative enthalpy (kcal/mol)
C=CO[C@@H](/C=C\OC(F)(F)F)P(C)C  0.0
C=CO[C@@H](/C=C/OC(F)(F)F)P(C)C  0.3